**Isomers (calculated, gas phase, 298.15 K, ±0.013 eV)**

C14H17N3O4S

isomer,enthalpy above the lowest of these (eV)
C[C@@H]1CN[C@@H](OC(=O)[C@@H]2[C@@H]3CS[C@@H]32)[C@@H]1NC(=O)c1ccno1,0.224
C[C@@H]1CN[C@@H](OC(=O)[C@@H]2[C@H]3CS[C@H]32)[C@H]1NC(=O)c1ccno1,0.000

C10H12N6O4S

isomer,enthalpy above the lowest of these (eV)
C[C@@]1(C#N)[C@@H](NS(=O)(=O)c2cnnnc2)CC[C@@H]1[N+](=O)[O-],0.154
C[C@@]1(C#N)[C@H](NS(=O)(=O)c2cnnnc2)CC[C@H]1[N+](=O)[O-],0.000
C[C@@]1(C#N)[C@@H](NS(=O)(=O)c2cnnnc2)CC[C@H]1[N+](=O)[O-],0.046
C[C@]1(C#N)[C@@H](NS(=O)(=O)c2cnnnc2)CC[C@H]1[N+](=O)[O-],0.053

C4H6ClNO

isomer,enthalpy above the lowest of these (eV)
CC(=O)/N=C/CCl,0.000
CC(=O)/N=C\CCl,0.063

C15H11N3OS2

isomer,enthalpy above the lowest of these (eV)
C(=C\c1cccc2c1OCSC2)/c1cc2nsnc2cn1,0.000
C(=C/c1cccc2c1OCSC2)/c1cc2nsnc2cn1,0.141